**Bond dissociation enthalpies (calculated, isolated molecules, 298.15 K, from a machine-learned potential, ±0.02 eV)**

**C=CC(C)CC(=O)O**

bond	radicals formed	bond dissociation enthalpy (eV)
C-H	[CH]=CC(C)CC(=O)O + hydrogen atom, [H]	4.808
O-H	C=CC(C)CC([O])=O + hydrogen atom, [H]	4.745
C-O	C=CC(C)C[C]=O + hydroxyl radical, [OH]	4.739
C-H	C=[C]C(C)CC(=O)O + hydrogen atom, [H]	4.677
C-H	[CH2]C(C=C)CC(=O)O + hydrogen atom, [H]	4.438
C-C	vinyl radical, [CH]=C + C[CH]CC(=O)O	4.292
C-H	C=CC(C)[CH]C(=O)O + hydrogen atom, [H]	4.108
C-C	[CH2]C(C)C=C + O=[C]O	4.045
C-H	C=C[C](C)CC(=O)O + hydrogen atom, [H]	3.644
C-C	C=C[CH]CC(=O)O + methyl radical, [CH3]	3.246
C-C	C=C[CH]C + [CH2]C(=O)O	3.045

**C=CC(C)CC(C)C**

bond	radicals formed	bond dissociation enthalpy (eV)
C-H	[CH]=CC(C)CC(C)C + hydrogen atom, [H]	4.812
C-H	C=[C]C(C)CC(C)C + hydrogen atom, [H]	4.675
C-H	[CH2]C(C=C)CC(C)C + hydrogen atom, [H]	4.424
C-H	[CH2]C(C)CC(C)C=C + hydrogen atom, [H]	4.417
C-H	C=CC(C)[CH]C(C)C + hydrogen atom, [H]	4.317
C-C	vinyl radical, [CH]=C + C[CH]CC(C)C	4.289
C-H	C=CC(C)C[C](C)C + hydrogen atom, [H]	4.188
C-C	C=CC(C)C[CH]C + methyl radical, [CH3]	3.819
C-C	[CH2]C(C)C=C + isopropyl radical, C[CH]C	3.815
C-H	C=C[C](C)CC(C)C + hydrogen atom, [H]	3.595
C-C	C=C[CH]CC(C)C + methyl radical, [CH3]	3.235
C-C	C=C[CH]C + [CH2]C(C)C	3.191

**C=CC(C)CC(N)=O**

bond	radicals formed	bond dissociation enthalpy (eV)
N-H	C=CC(C)CC([NH])=O + hydrogen atom, [H]	4.870
C-H	[CH]=CC(C)CC(N)=O + hydrogen atom, [H]	4.808
C-H	C=[C]C(C)CC(N)=O + hydrogen atom, [H]	4.669
C-H	[CH2]C(C=C)CC(N)=O + hydrogen atom, [H]	4.418
C-C	vinyl radical, [CH]=C + C[CH]CC(N)=O	4.292
C-N	C=CC(C)C[C]=O + amino radical, [NH2]	4.272
C-H	C=CC(C)[CH]C(N)=O + hydrogen atom, [H]	4.127
C-C	[CH2]C(C)C=C + N[C]=O	3.805
C-H	C=C[C](C)CC(N)=O + hydrogen atom, [H]	3.569
C-C	C=C[CH]CC(N)=O + methyl radical, [CH3]	3.223
C-C	C=C[CH]C + [CH2]C(N)=O	3.064